**Calculated interaction energies (gas phase, molecules kept rigid in the shapes that they have in contact, zero with the same shapes far apart, ±0.4 kJ/mol)**

**C[C@@H](CN)CF and acetic acid (CC(=O)O), N···H**

distance (Å)	energy (kJ/mol)
1.35	-17
1.55	-47
1.75	-54
1.95	-50
2.15	-43
2.45	-32
2.75	-23
3.25	-12
3.75	-7
4.75	-2
5.75	-1
7.75	0

**bromomethane (CBr) and fluorobenzene (Fc1ccccc1), Br···C**

distance (Å)	energy (kJ/mol)
3.41	-6
3.61	-12
3.81	-13
4.01	-13
4.21	-11
4.51	-9
4.81	-7
5.31	-4
5.81	-3
6.81	-1
7.81	-1
9.81	0

**formamide (NC=O) and 2-hydroxypyridine (Oc1ccccn1), O···H**

distance (Å)	energy (kJ/mol)
1.32	-16
1.52	-58
1.72	-67
1.92	-62
2.12	-53
2.42	-39
2.72	-28
3.22	-16
3.72	-9
4.72	-4
5.72	-2
7.72	0

**FCCOCBr and formamide (NC=O), C···O**

distance (Å)	energy (kJ/mol)
2.76	-17
2.96	-33
3.16	-36
3.36	-34
3.56	-30
3.86	-24
4.16	-19
4.66	-12
5.16	-8
6.16	-4
7.16	-2
9.16	-1